Computed forces (nN, ±0.014) and positions (pm), distorted molecules. Atoms in the order of the SMILES, hydrogens last

CP(C)C1CC1

Energy above the relaxed shape: 289 zJ

17
forces, positions
C 0.639 -5.613 4.154 -101.6 -169.6 23.3
P 3.088 3.638 1.257 -108.3 3.0 12.4
C -1.652 -1.060 -2.219 -82.7 45.6 199.2
C 3.237 -0.800 -0.328 69.1 25.6 -45.7
C -11.692 5.432 5.339 99.2 33.9 -199.9
C -12.465 -5.699 -3.822 115.9 160.0 -98.0
H -0.967 0.867 0.295 -187.9 -218.6 68.0
H -0.384 1.865 -0.571 -21.0 -220.7 83.8
H 0.276 -0.619 -3.609 -95.3 -222.5 -65.8
H -0.033 -0.860 0.184 4.4 -4.6 239.0
H 1.803 0.844 -0.139 -179.4 13.7 247.0
H -0.731 0.644 0.119 -61.2 151.0 208.2
H -2.545 0.644 -0.491 155.1 -27.0 7.9
H 5.090 0.259 1.058 -8.9 30.7 -253.5
H 5.098 -2.807 -2.634 182.7 -3.5 -237.7
H 9.864 3.227 1.806 207.1 183.5 -85.3
H 1.373 0.042 -0.394 33.8 232.7 -100.4

Bond to hydrogen, length, relaxed length, force on H away from its neighbour:
C1–H7 108.8 109.0 0.498
C1–H8 113.0 109.1 -1.423
C1–H9 103.8 108.9 3.430
C3–H10 108.1 109.2 0.440
C3–H11 112.5 109.1 -1.848
C3–H12 107.9 109.0 0.493
C4–H13 114.2 108.5 -2.444
C5–H14 120.7 108.1 -5.035
C5–H15 99.0 107.9 6.366
C6–H16 95.0 107.9 10.506
C6–H17 109.7 108.0 -0.991

CC(=O)C(=O)COC(F)(F)F

Energy above the relaxed shape: 178 zJ

16
forces, positions
C 3.695 -4.037 1.965 -202.6 -134.2 158.1
C -1.602 1.065 -0.897 -85.3 -45.2 147.5
O 1.250 -0.324 -0.741 -62.2 40.4 230.4
C 2.813 2.615 0.767 -8.8 -56.3 13.7
O -0.628 -0.608 -0.040 -34.1 -135.9 -71.8
C 0.220 -1.981 4.162 106.8 48.5 -1.1
O -0.163 0.983 -3.736 179.9 31.1 -115.7
C -7.649 4.264 13.670 143.3 112.3 -223.9
F 0.144 -1.291 -0.500 166.6 244.4 -190.6
F 5.627 -3.303 -10.774 207.9 81.4 -317.3
F 2.927 -0.935 -0.585 4.7 112.5 -241.4
H -1.074 1.407 -1.312 -158.1 -238.6 167.1
H -1.731 1.091 1.752 -241.2 -124.0 255.0
H -1.350 -0.007 -1.737 -271.8 -127.5 79.9
H -0.968 1.442 -0.290 71.0 147.5 13.1
H -1.507 -0.380 -1.702 178.6 37.8 87.1

Bond to hydrogen, length, relaxed length, force on H away from its neighbour:
C1–H12 113.8 109.0 -1.814
C1–H13 104.8 108.5 2.364
C1–H14 104.6 108.8 2.191
C6–H15 106.2 108.9 1.631
C6–H16 114.2 108.8 -2.226